Relaxed molecules: computed positions (Å); atoms in no particular order

12
C3H4BrNO3
Br 1.096 -1.400 -1.682
H -1.290 -1.888 -1.119
N 0.601 1.505 0.061
C 0.412 0.351 0.985
H 0.035 0.763 1.916
O -0.396 1.906 -0.525
C -0.583 -0.686 0.484
H 1.389 -0.095 1.140
C -0.674 -1.008 -0.986
O -1.254 -1.278 1.292
H -1.049 -0.163 -1.553
O 1.711 1.994 -0.012

SMILES: O=C(CBr)C[N+](=O)[O-]

---

23
C9H13F
C 1.486 0.337 -0.949
H -1.981 2.048 2.467
H -0.373 -2.043 0.459
C -2.587 1.941 1.568
C 1.456 -0.952 -0.095
H -2.740 2.930 1.143
H 0.282 -2.467 -1.118
H -1.480 -1.023 -1.788
C 0.115 -1.641 -0.426
C 1.587 -0.608 1.368
H -0.022 1.137 -2.334
H 2.448 0.490 -1.435
H 2.288 -1.607 -0.356
C -1.935 1.056 0.606
C -1.403 0.318 -0.188
H 2.504 -0.051 1.562
F 1.636 -1.768 2.134
H 1.298 1.204 -0.313
H 0.643 -0.437 -2.786
C -0.729 -0.570 -1.139
H -3.557 1.543 1.861
C 0.336 0.187 -1.944
H 0.727 -0.026 1.706

SMILES: CC#C[C@H]1CC[C@@H](CF)C1